**Geometry (calculated, gas phase, Å, at the energy minimum)**

15
C4H8O2S
S 1.23 0.54 -1.05
H -0.51 0.84 1.46
H 1.21 0.82 1.88
O -0.15 -2.49 -0.76
C 0.67 -0.54 0.31
O -1.66 -0.96 -0.13
C -0.14 1.70 -1.18
H 1.51 -1.22 0.44
C -0.51 -1.32 -0.19
H 0.14 -0.50 2.39
H -0.96 -2.90 -1.09
H -1.08 1.18 -1.31
C 0.36 0.21 1.59
H 0.07 2.30 -2.06
H -0.19 2.35 -0.31

Structure: CS[C@@H](C)C(=O)O

20
C8H9NOS
C -1.15 0.55 1.94
C 1.94 0.95 -1.39
C 1.27 -1.53 -0.52
O -2.12 2.11 0.40
H -1.86 -0.20 -0.80
H -0.16 1.44 -1.26
H -3.22 1.33 1.90
C 0.25 -0.60 -0.69
C 0.60 0.67 -1.13
C -1.18 -0.95 -0.39
C -2.25 1.42 1.39
H 2.23 1.94 -1.73
H 1.06 -2.53 -0.17
N 2.92 0.07 -1.24
H -0.17 0.88 1.59
C 2.58 -1.15 -0.81
H 3.39 -1.86 -0.69
S -1.50 -1.14 1.39
H -1.18 0.52 3.02
H -1.44 -1.92 -0.81

Structure: O=CCSCc1ccncc1

20
C7H12O
H 2.05 0.92 0.04
C 3.45 -0.71 0.35
H -0.13 1.25 0.80
H 3.45 -1.72 0.75
H 1.72 -0.04 1.47
C -3.21 0.28 -0.59
H -4.21 0.71 -0.55
O 1.35 -1.93 -0.93
C 2.06 -0.11 0.43
H -1.03 -1.08 -0.97
H -2.92 0.23 -1.63
H 4.15 -0.10 0.92
H 3.79 -0.76 -0.68
H -2.24 2.16 -0.16
C -2.24 1.13 0.21
H -3.26 -0.73 -0.20
C 1.03 -0.91 -0.35
H -2.58 1.21 1.25
C -0.83 0.65 0.23
C -0.37 -0.45 -0.39

Structure: CC/C=C/C(=O)CC

20
C7H12O
H -2.54 0.30 -1.15
C 1.63 -0.36 1.61
C -0.79 -0.36 0.85
H -0.19 -0.65 2.81
H -0.62 -0.72 -3.31
H -1.10 0.95 -3.11
H 1.92 -0.69 0.61
O 0.53 0.26 -1.02
C -1.42 -0.07 -2.96
C -0.54 -0.11 -0.59
H -1.83 -0.48 1.13
H 1.67 1.72 1.06
C 0.15 -0.48 1.79
C -1.73 -0.34 -1.50
C 2.11 1.08 1.82
H -2.30 -0.25 -3.58
H 2.12 -1.02 2.34
H 3.19 1.14 1.75
H 1.81 1.45 2.80
H -2.07 -1.37 -1.35

Structure: CC/C=C\C(=O)CC

17
C4H8N2O3
H -0.47 -2.60 -0.39
H 2.33 1.22 -1.82
C -0.23 0.95 0.17
H 2.14 1.97 -0.22
N -0.09 -2.50 0.53
H 1.06 2.43 -1.55
H 0.23 1.35 1.08
C 1.61 1.60 -1.10
O -2.63 -0.07 -1.06
O 0.40 -1.08 2.23
H 0.56 -3.19 0.89
C -1.05 -0.27 0.53
C -0.16 -1.32 1.18
O 0.74 0.54 -0.76
N -1.73 -0.79 -0.69
H -0.89 1.72 -0.26
H -1.82 0.03 1.25

Structure: COC[C@@H](N=O)C(N)=O